## Vibrations, calculated (isolated molecules, harmonic)

### CP(C)NC(=O)[C@@]1(S(=O)(=O)Nc2cncnn2)CCC[C@@H]1P(C)C, C13H23N5O3P2S

Harmonic vibrations (cm^-1): 25, 28, 37, 46, 50, 56, 91, 102, 110, 132, 136, 140, 170, 177, 190, 193, 199, 202, 206, 212, 232, 237, 248, 255, 268, 281, 292, 297, 313, 326, 344, 378, 381, 396, 474, 511, 526, 552, 594, 622, 630, 650, 667, 686, 698, 716, 725, 736, 746, 749, 776, 785, 803, 814, 837, 837, 843, 874, 883, 893, 915, 928, 928, 939, 948, 968, 973, 977, 993, 998, 1038, 1050, 1051, 1103, 1109, 1125, 1158, 1166, 1177, 1202, 1239, 1255, 1262, 1282, 1306, 1312, 1318, 1325, 1330, 1331, 1334, 1349, 1356, 1358, 1406, 1451, 1459, 1460, 1467, 1468, 1470, 1472, 1475, 1483, 1484, 1485, 1492, 1506, 1527, 1564, 1607, 1731, 3026, 3026, 3028, 3038, 3042, 3051, 3053, 3071, 3098, 3112, 3114, 3116, 3118, 3122, 3124, 3131, 3133, 3133, 3150, 3217, 3227, 3386, 3552
Zero-point energy: 978 kJ/mol
Entropy at 298.15 K (vibrations below 60 cm^-1 counted as 60): 724.0 J/(mol K)
Rotational constants (GHz): 0.294, 0.151, 0.120

### CP(C)NC(=O)c1c(N)cc(S)c(C#N)c1/N=C\c1cc[nH]c1, C15H16N5OPS

Harmonic vibrations (cm^-1): 19, 28, 40, 43, 59, 68, 83, 106, 119, 136, 147, 169, 177, 186, 195, 198, 215, 238, 258, 266, 271, 310, 318, 332, 358, 377, 388, 413, 461, 493, 503, 510, 529, 539, 556, 611, 640, 645, 649, 666, 679, 687, 694, 724, 724, 742, 776, 797, 809, 821, 834, 838, 843, 872, 878, 880, 902, 929, 951, 971, 975, 982, 997, 1066, 1085, 1112, 1128, 1157, 1168, 1246, 1274, 1289, 1309, 1320, 1321, 1329, 1355, 1416, 1432, 1451, 1456, 1466, 1474, 1476, 1489, 1490, 1514, 1542, 1572, 1586, 1598, 1640, 1683, 1698, 2260, 2700, 3037, 3038, 3118, 3121, 3123, 3149, 3150, 3176, 3262, 3264, 3281, 3485, 3522, 3687, 3706
Zero-point energy: 771 kJ/mol
Entropy at 298.15 K (vibrations below 60 cm^-1 counted as 60): 671.9 J/(mol K)
Rotational constants (GHz): 0.292, 0.170, 0.130

### CP(C)NC(=O)c1cnncc1Cl, C7H9ClN3OP

Harmonic vibrations (cm^-1): 25, 42, 94, 117, 138, 170, 187, 191, 203, 254, 277, 296, 312, 336, 409, 446, 481, 535, 567, 681, 697, 725, 733, 758, 791, 809, 838, 860, 882, 929, 944, 971, 980, 1010, 1102, 1168, 1194, 1250, 1310, 1314, 1326, 1332, 1457, 1458, 1466, 1476, 1486, 1490, 1563, 1606, 1732, 3040, 3041, 3125, 3126, 3151, 3151, 3201, 3210, 3614
Zero-point energy: 419 kJ/mol
Entropy at 298.15 K (vibrations below 60 cm^-1 counted as 60): 484.3 J/(mol K)
Rotational constants (GHz): 1.163, 0.376, 0.308

### CP(C)NC(=O)c1conn1, C5H8N3O2P

Harmonic vibrations (cm^-1): 48, 64, 111, 120, 181, 189, 205, 206, 262, 307, 310, 366, 486, 598, 603, 618, 687, 688, 726, 779, 792, 819, 837, 883, 889, 940, 974, 980, 1030, 1145, 1185, 1291, 1313, 1327, 1334, 1443, 1457, 1466, 1476, 1486, 1490, 1625, 1742, 3040, 3040, 3125, 3126, 3149, 3149, 3300, 3592
Zero-point energy: 365 kJ/mol
Entropy at 298.15 K (vibrations below 60 cm^-1 counted as 60): 444.3 J/(mol K)
Rotational constants (GHz): 2.618, 0.476, 0.450

### CP(C)NC(=O)n1nnc2c1SCC[C@@H]2/C=C\C=N\O, C11H16N5O2PS

Harmonic vibrations (cm^-1): 9, 23, 36, 53, 78, 90, 100, 122, 129, 133, 184, 191, 197, 206, 221, 238, 252, 264, 274, 294, 302, 339, 381, 382, 415, 439, 456, 519, 547, 557, 586, 605, 638, 661, 678, 690, 706, 726, 762, 771, 799, 818, 839, 841, 868, 884, 941, 950, 968, 981, 990, 1004, 1017, 1035, 1064, 1071, 1113, 1146, 1186, 1204, 1223, 1241, 1261, 1280, 1292, 1309, 1315, 1316, 1328, 1329, 1371, 1382, 1396, 1448, 1458, 1471, 1473, 1476, 1477, 1484, 1489, 1502, 1567, 1645, 1700, 1786, 3039, 3039, 3040, 3051, 3055, 3094, 3117, 3125, 3126, 3139, 3147, 3147, 3156, 3190, 3566, 3843
Zero-point energy: 729 kJ/mol
Entropy at 298.15 K (vibrations below 60 cm^-1 counted as 60): 626.7 J/(mol K)
Rotational constants (GHz): 0.670, 0.111, 0.101